**Acidities (calculated, isolated molecules, 298.15 K, machine-learned potential, ±1.9 kJ/mol)**

**O=[N+]([O-])CSSCCO**

ion formed: atom, deprotonation enthalpy (kJ/mol)
O=[N+]([O-])[CH-]SSCCO: C, 1391.6

**OCCSSCc1ccco1**

[O-]CCSSCc1ccco1: O, 1509.1

**OCCSSCc1cccs1**

[O-]CCSSCc1cccs1: O, 1504.7

**C=CCC[N+](=O)[O-]**

C=CC[CH-][N+](=O)[O-]: C, 1480.1

**CC(C)(C)C[N+](=O)[O-]**

CC(C)(C)[CH-][N+](=O)[O-]: C, 1489.3

**CC(C)C[N+](=O)[O-]**

CC(C)[CH-][N+](=O)[O-]: C, 1490.4

**CS(=O)(=O)C[N+](=O)[O-]**

CS(=O)(=O)[CH-][N+](=O)[O-]: C, 1377.5
[CH2-]S(=O)(=O)C[N+](=O)[O-]: C, 1465.9

**C[N+](=O)[O-]**

[CH2-][N+](=O)[O-]: C, 1495.0

**Cc1ccc(C[N+](=O)[O-])cc1**

Cc1ccc([CH-][N+](=O)[O-])cc1: C, 1436.1

**Nc1ccc(C[N+](=O)[O-])cc1**

Nc1ccc([CH-][N+](=O)[O-])cc1: C, 1448.4
[NH-]c1ccc(C[N+](=O)[O-])cc1: N, 1489.6

**O=[N+]([O-])CB(O)O**

O=[N+]([O-])[CH-]B(O)O: C, 1401.7
O=[N+]([O-])CB([O-])O: O, 1440.2

**O=[N+]([O-])CBr**

O=[N+]([O-])[CH-]Br: C, 1445.4